Molecules in contact (computed, gas phase, best geometry found, against the relaxed molecules far apart, ±0.004 eV)

| pair | energy gained on contact (eV) | closest contact |
| --- | --- | --- |
| NC#[N+][O-] with CS | 0.283 | O···H 2.52 Å |
| OC[C@@H]([SiH3])CBr with COC=O | 0.119 | H···O 1.95 Å |
| C[N+](=O)[O-] with S=C=S | 0.104 | H···C 3.09 Å |
| BCC(C)C with ClC(Cl)Cl | 0.174 | H···H 2.27 Å |
| CBS with OC=O | 0.235 | S···H 2.39 Å |
| N#N with CC(C)(C)C | 0.032 | N···H 3.17 Å |